Conformers of CC(=O)O[C@@H]1NC(=O)[C@@H]1c1ccncc1, calculated (isolated molecules, atoms numbered as in the SMILES, hydrogens last, ±0.1 kcal/mol)

| conformer | shape | ΔE (kcal/mol) |
| --- | --- | --- |
| 1 | C1-C2-O4-C5 -174°; C2-O4-C5-N6 -176°; C7-C9-C10-C11 -8° | 0.00 |
| 2 | C1-C2-O4-C5 -180°; C2-O4-C5-N6 -69°; C7-C9-C10-C11 3° | 0.10 |
| 3 | C1-C2-O4-C5 -178°; C2-O4-C5-N6 -69°; C7-C9-C10-C11 13° | 0.15 |